**Electron affinities of radicals (computed, isolated molecules, 298.15 K, machine-learned potential, ±2 kJ/mol)**

radical                 anion                    electron affinity (kJ/mol)
[C]#Cc1ccc2ccc(C)nc2c1  [C-]#Cc1ccc2ccc(C)nc2c1  320